**Bonds broken and formed (calculated, isolated molecules, 298.15 K, bond dissociation enthalpies in kJ/mol, from a machine-learned potential, ±2 kJ/mol)**

NC(=O)C1CCCC(N)C1 + S (hydrogen sulfide) → NS + NC(=O)C1CCCCC1 (carbamoylcyclohexane): ΔH 49.6 kJ/mol
  broken: N-C in NC(=O)C1CCCC(N)C1 361.5, S-H in S (hydrogen sulfide) 380.5
  formed: N-S in NS 278.6, C-H in NC(=O)C1CCCCC1 (carbamoylcyclohexane) 413.8

NC(=O)C1CCCC(O)C1 + Cl (hydrogen chloride) → NC(=O)C1CCCC(Cl)C1 + O (water): ΔH -21.6 kJ/mol
  broken: C-O in NC(=O)C1CCCC(O)C1 404.5, Cl-H in Cl (hydrogen chloride) 431.1
  formed: C-Cl in NC(=O)C1CCCC(Cl)C1 360.8, O-H in O (water) 496.4

NC1CCCC(CO)C1 + [H][H] (hydrogen) → NC1CCCCC1 (aminocyclohexane) + CO (methanol): ΔH -20.7 kJ/mol
  broken: C-C in NC1CCCC(CO)C1 359.5, H-H in [H][H] (hydrogen) 435.4
  formed: C-H in NC1CCCCC1 (aminocyclohexane) 414.0, C-H in CO (methanol) 401.6